Proton affinities (computed, isolated molecules, 298.15 K, from a machine-learned potential, ±0.5 kcal/mol)

CN1CCOC(C=O)C1:

ion formed: atom; proton affinity (kcal/mol)
C[NH+]1CCOC(C=O)C1: N; 225.7
CN1CC[OH+]C(C=O)C1: O; 195.5

NC(=O)Nc1ccc(C(F)(F)F)cc1:

NC(=[OH+])Nc1ccc(C(F)(F)F)cc1: O; 210.3

CSCO[SiH3]:

C[SH+]CO[SiH3]: S; 199.1
CSC[OH+][SiH3]: O; 192.4

COc1ccc(C(=O)CC2CCC2)cc1:

COc1ccc(C(=[OH+])CC2CCC2)cc1: O; 217.8
C[OH+]c1ccc(C(=O)CC2CCC2)cc1: O; 184.1

C=CCN(C)C(=O)CC(C)=O:

C=CCN(C)C(=[OH+])CC(C)=O: O; 225.1

CCC(=O)NCN:

CCC(=O)NC[NH3+]: N; 221.5
CCC(=[OH+])NCN: O; 221.1

CC(=O)CP:

CC(=O)C[PH3+]: P; 206.3
CC(=[OH+])CP: O; 199.2

CN(C)c1csc(S)n1:

CN(C)c1csc(S)[nH+]1: N; 220.8
C[NH+](C)c1csc(S)n1: N; 220.8
CN(C)c1csc([SH2+])n1: S; 185.9

Cc1ccc(COP(=O)(O)O)cc1:

Cc1ccc(COP(O)(O)=[OH+])cc1: O; 212.7
Cc1ccc(C[OH+]P(=O)(O)O)cc1: O; 186.5
Cc1ccc(COP(=O)(O)[OH2+])cc1: O; 183.2

C=CC(CC=O)C(=O)O:

C=CC(CC=O)C(O)=[OH+]: O; 204.2

N#CC1CCC(C(=O)O)C1:

[NH+]#CC1CCC(C(=O)O)C1: N; 199.6
N#CC1CCC(C(O)=[OH+])C1: O; 195.2
N#CC1CCC(C(=O)[OH2+])C1: O; 181.6